## Reaction thermochemistry, computed (gas phase, 298.15 K, ±3 kJ/mol)

| reaction | type | ΔH (kJ/mol) | Gibbs energy of reaction (kJ/mol) |
| --- | --- | --- | --- |
| CC(=O)C(C)CN(C)C + ClCl = CC(=O)C(C)(Cl)CN(C)C + Cl | chlorination of a saturated carbon | -124 | -120 |
| C=CC(=O)CC(=O)[SiH3] + C#N = C=CC(=O)CC(O)([SiH3])C#N | addition of hydrogen cyanide to the carbonyl group | -67 | -20 |
| COC(=O)CC(=O)C=CCC(F)(F)F + Br = COC(=O)CC(=O)C(Br)CCC(F)(F)F | addition of hydrogen bromide to the C=C bond | -66 | -19 |